A relaxed molecule: calculated positions (Å); atoms in the order of the SMILES, hydrogens last

C1: at (-0.883, 4.132, -2.277)
C2: at (-0.248, 3.335, -1.333)
C3: at (-0.392, 1.950, -1.406)
C4: at (0.253, 1.055, -0.451)
C5: at (-0.078, -0.211, -0.013)
C6: at (0.918, -0.553, 0.928)
C7: at (1.037, -1.794, 1.732)
C8: at (-0.144, -2.222, 2.640)
C9: at (0.182, -3.690, 2.289)
C10: at (0.913, -3.170, 1.034)
N11: at (1.810, 0.428, 1.055)
N12: at (1.379, 1.394, 0.224)
C13: at (-1.187, 1.444, -2.434)
C14: at (-1.787, 2.327, -3.321)
N15: at (-1.647, 3.655, -3.263)
H16: at (-0.780, 5.208, -2.233)
H17: at (0.325, 3.799, -0.542)
H18: at (-0.938, -0.788, -0.307)
H19: at (1.958, -1.746, 2.313)
H20: at (-1.092, -1.914, 2.201)
H21: at (-0.114, -1.915, 3.683)
H22: at (-0.648, -4.378, 2.149)
H23: at (0.883, -4.118, 3.004)
H24: at (0.235, -3.107, 0.182)
H25: at (1.832, -3.661, 0.723)
H26: at (1.942, 2.214, 0.097)
H27: at (-1.322, 0.378, -2.552)
H28: at (-2.405, 1.951, -4.125)

Bonds of each atom but hydrogen, with their lengths:
C1: C2 1.389, N15 1.335, H16 1.082
C2: C1 1.389, C3 1.394, H17 1.081
C3: C2 1.394, C4 1.459, C13 1.395
C4: C3 1.459, C5 1.380, N12 1.356
C5: C4 1.380, C6 1.412, H18 1.077
C6: C5 1.412, C7 1.483, N11 1.332
C7: C6 1.483, C8 1.550, C10 1.548, H19 1.090
C8: C7 1.550, C9 1.544, H20 1.089, H21 1.088
C9: C8 1.544, C10 1.543, H22 1.087, H23 1.089
C10: C7 1.548, C9 1.543, H24 1.091, H25 1.087
N11: C6 1.332, N12 1.345
N12: C4 1.356, N11 1.345, H26 1.003
C13: C3 1.395, C14 1.388, H27 1.081
C14: C13 1.388, N15 1.337, H28 1.082
N15: C1 1.335, C14 1.337

Aromatic bonds: C1:C2, C1:N15, C2:C3, C3:C13, C4:C5, C4:N12, C5:C6, C6:N11, N11:N12, C13:C14, C14:N15

SMILES: c1cc(-c2cc(C3CCC3)n[nH]2)ccn1